Conformers (calculated, gas phase, atoms numbered as in the SMILES, hydrogens last, ±0.4 kJ/mol):

**O[C@H]1OC[C@H]2C[C@@H](C(F)F)CC[C@@H]21**

conformer	shape	relative energy (kJ/mol)
1	H14-O1-C2-O3 63°; C6-C7-C8-F9 -58°; C4 on C5 equatorial; C8 on C7 equatorial; C2 on C13 equatorial	0.0
2	H14-O1-C2-O3 -52°; C6-C7-C8-F9 60°; C4 on C5 equatorial; C8 on C7 equatorial; C2 on C13 equatorial	4.7
3	H14-O1-C2-O3 61°; C6-C7-C8-F9 -62°	25.3
4	H14-O1-C2-O3 -57°; C6-C7-C8-F9 59°	31.5

**O[C@H]1S[C@H]2CCC[C@H](Cl)[C@H]2CC[C@H]1/C=N\c1ccncn1**

conformer	shape	relative energy (kJ/mol)
1	H22-O1-C2-S3 -152°; C12-C13-C14-N15 -126°; C14-N15-C16-C17 127°; S3 on C4 axial; Cl9 on C8 equatorial; C11 on C10 equatorial; hydrogen bond O1-H···N21 1.91 Å	0.0
2	H22-O1-C2-S3 66°; C12-C13-C14-N15 -133°; C14-N15-C16-C17 123°; S3 on C4 axial; Cl9 on C8 equatorial; C11 on C10 equatorial	22.5
3	H22-O1-C2-S3 -113°; C12-C13-C14-N15 -126°; C14-N15-C16-C17 128°; hydrogen bond O1-H···N21 1.86 Å	25.8
4	H22-O1-C2-S3 56°; C12-C13-C14-N15 -129°; C14-N15-C16-C17 -114°; S3 on C4 axial; Cl9 on C8 equatorial; C11 on C10 equatorial	26.1

**O[C@H]1S[C@H]2CCC[C@H](Cl)[C@@H]2CC[C@@H]1/C=N/c1ccncn1**

conformer	shape	relative energy (kJ/mol)
1	H22-O1-C2-S3 55°; C12-C13-C14-N15 -4°; C14-N15-C16-C17 145°; S3 on C4 equatorial; Cl9 on C8 axial; C11 on C10 equatorial	0.0
2	H22-O1-C2-S3 173°; C12-C13-C14-N15 -139°; C14-N15-C16-C17 151°; S3 on C4 equatorial; Cl9 on C8 axial; C11 on C10 equatorial; hydrogen bond O1-H···N15 2.11 Å	2.7
3	H22-O1-C2-S3 173°; C12-C13-C14-N15 -128°; C14-N15-C16-C17 153°; S3 on C4 equatorial; Cl9 on C8 axial; C11 on C10 equatorial; hydrogen bond O1-H···N15 2.03 Å	5.2
4	H22-O1-C2-S3 55°; C12-C13-C14-N15 107°; C14-N15-C16-C17 152°; S3 on C4 equatorial; Cl9 on C8 axial; C11 on C10 equatorial	7.2
5	H22-O1-C2-S3 58°; C12-C13-C14-N15 -29°; C14-N15-C16-C17 -154°; S3 on C4 equatorial; Cl9 on C8 axial; C11 on C10 equatorial	9.1

**O[C@H]1S[C@H]2CCC[C@@H](Cl)[C@H]2CC[C@H]1/C=N/c1ccncn1**

conformer	shape	relative energy (kJ/mol)
1	H22-O1-C2-S3 -77°; C12-C13-C14-N15 180°; C14-N15-C16-C17 147°; S3 on C4 equatorial; Cl9 on C8 equatorial; C11 on C10 axial; hydrogen bond O1-H···N15 1.98 Å	0.0
2	H22-O1-C2-S3 51°; C12-C13-C14-N15 -13°; C14-N15-C16-C17 -146°; S3 on C4 equatorial; Cl9 on C8 equatorial; C11 on C10 axial	1.2
3	H22-O1-C2-S3 -78°; C12-C13-C14-N15 -178°; C14-N15-C16-C17 -169°; S3 on C4 equatorial; Cl9 on C8 equatorial; C11 on C10 axial; hydrogen bond O1-H···N15 1.98 Å	1.7
4	H22-O1-C2-S3 50°; C12-C13-C14-N15 -15°; C14-N15-C16-C17 179°; S3 on C4 equatorial; Cl9 on C8 equatorial; C11 on C10 axial	3.3

**O[C@H]1SCCCC[C@H]1C[C@H]1Cc2cccnc2C1**

conformer	shape	relative energy (kJ/mol)
1	H19-O1-C2-S3 50°; C7-C8-C9-C10 -177°; C8-C9-C10-C11 155°	0.0
2	H19-O1-C2-S3 48°; C7-C8-C9-C10 69°; C8-C9-C10-C11 179°	6.6
3	H19-O1-C2-S3 -89°; C7-C8-C9-C10 -178°; C8-C9-C10-C11 58°	8.4
4	H19-O1-C2-S3 49°; C7-C8-C9-C10 37°; C8-C9-C10-C11 75°	11.4
5	H19-O1-C2-S3 57°; C7-C8-C9-C10 -84°; C8-C9-C10-C11 68°	12.7

**O[C@H]1SCCCC[C@@H]1C[C@H]1Cc2cccnc2C1**

conformer	shape	relative energy (kJ/mol)
1	H19-O1-C2-S3 53°; C7-C8-C9-C10 66°; C8-C9-C10-C11 58°	0.0
2	H19-O1-C2-S3 50°; C7-C8-C9-C10 171°; C8-C9-C10-C11 -178°	3.6
3	H19-O1-C2-S3 56°; C7-C8-C9-C10 150°; C8-C9-C10-C11 -50°	5.2
4	H19-O1-C2-S3 47°; C7-C8-C9-C10 174°; C8-C9-C10-C11 178°	9.9
5	H19-O1-C2-S3 -43°; C7-C8-C9-C10 58°; C8-C9-C10-C11 58°	11.2